One bond to hydrogen stretched or pressed: computed positions (Å) and forces (meV/Å, ±9); atoms in the order of the SMILES, hydrogens last

molecule                                   bond    relaxed length (Å)  length (Å)  force on H, away from its neighbour (meV/Å)  energy above the relaxed shape (meV)
C=CO[C@@H](Br)/C=C/c1ccc([N+](=O)[O-])cc1  C1–H18  1.079               0.993       3901                                         153

C=CO[C@@H](Br)/C=C/c1ccc([N+](=O)[O-])cc1:

atom x y z Fx Fy Fz
C1 3.055 -1.422 -4.235 -2818 -279 2485
C2 3.196 -0.824 -3.056 -98 -42 9
O3 2.299 -0.788 -2.023 27 13 17
C4 1.053 -1.329 -2.226 -20 7 -1
Br5 1.104 -3.324 -2.151 -1 2 5
C6 0.103 -0.888 -1.174 -11 -17 -15
C7 0.441 -0.073 -0.171 26 6 -4
C8 -0.464 0.380 0.889 -9 15 23
C9 -1.681 -0.254 1.167 -23 1 24
C10 -2.514 0.216 2.170 16 -2 -24
C11 -2.115 1.325 2.902 -37 -31 8
N12 -2.992 1.824 3.966 22 33 6
O13 -2.608 2.790 4.610 -10 -19 -10
O14 -4.054 1.246 4.142 -8 -8 4
C15 -0.911 1.969 2.670 18 17 -1
C16 -0.091 1.485 1.662 10 -28 -25
H17 2.195 -2.006 -4.517 -35 6 58
H18 3.803 -1.344 -4.884 2924 301 -2564
H19 4.085 -0.279 -2.779 6 2 -3
H20 0.686 -1.136 -3.233 3 -3 6
H21 -0.900 -1.280 -1.280 12 3 -4
H22 1.453 0.308 -0.133 -4 -4 2
H23 -1.974 -1.133 0.612 4 11 -2
H24 -3.453 -0.264 2.399 7 1 -5
H25 -0.635 2.821 3.268 -1 7 3
H26 0.854 1.972 1.463 -4 4 5